Enthalpies of isomers of C18H24FN3OS (computed, isolated molecules, 298.15 K, ±1.4 kJ/mol):

| isomer | relative enthalpy (kJ/mol) |
| --- | --- |
| Fc1oncc1/C(=C/c1cncs1)CCC[C@H]1CCCCCNC1 | 0 |
| Fc1oncc1/C(=C\c1cncs1)CCC[C@H]1CCCCCNC1 | 3 |